**Bonds broken and formed, computed (isolated molecules, 298.15 K, bond dissociation enthalpies in kcal/mol, from a machine-learned potential, ±0.5 kcal/mol)**

CN(C)N1CCC(N)CC1 + C → CN + CN(C)N1CCCCC1; broken N-C in CN(C)N1CCC(N)CC1 86.7, C-H in C 104.7; formed N-C in CN 84.2, C-H in CN(C)N1CCCCC1 99.3; ΔH 191.4 - 183.5 = 7.9 kcal/mol